Effects of one substituent, calculated (gas phase, 298.15 K, ±2 kJ/mol)

**Bond dissociation enthalpy**

| substituent | molecule | product | bond dissociation enthalpy (kJ/mol) |
| --- | --- | --- | --- |
| azidocarbonyl | COC(=O)Cc1cccc(C(=O)N=[N+]=[N-])c1 | COC(=O)Cc1[c]c(C(=O)N=[N+]=[N-])ccc1 + [H] | 476 |
| nitroamino | COC(=O)Cc1cccc(N[N+](=O)[O-])c1 | COC(=O)Cc1[c]c(N[N+](=O)[O-])ccc1 + [H] | 479 |
| methylsulfonyloxy | COC(=O)Cc1cccc(OS(C)(=O)=O)c1 | COC(=O)Cc1[c]c(OS(C)(=O)=O)ccc1 + [H] | 479 |
| phosphono | COC(=O)Cc1cccc(P(=O)(O)O)c1 | COC(=O)Cc1[c]c(P(=O)(O)O)ccc1 + [H] | 475 |
| hydroperoxy | COC(=O)Cc1cccc(OO)c1 | COC(=O)Cc1[c]c(OO)ccc1 + [H] | 481 |
| nitrooxy | COC(=O)Cc1cccc(O[N+](=O)[O-])c1 | COC(=O)Cc1[c]c(O[N+](=O)[O-])ccc1 + [H] | 483 |
| H | COC(=O)Cc1ccccc1 | COC(=O)Cc1[c]cccc1 + [H] | 473 |
| 4-methylphenyl | COC(=O)Cc1cccc(-c2ccc(C)cc2)c1 | COC(=O)Cc1[c]c(-c2ccc(C)cc2)ccc1 + [H] | 472 |
| diazomethyl | COC(=O)Cc1cccc(C=[N+]=[N-])c1 | COC(=O)Cc1[c]c(C=[N+]=[N-])ccc1 + [H] | 475 |
| 2-furyl | COC(=O)Cc1cccc(-c2ccco2)c1 | COC(=O)Cc1[c]c(-c2ccco2)ccc1 + [H] | 474 |
| dimethoxyphosphoryl | COC(=O)Cc1cccc(P(=O)(OC)OC)c1 | COC(=O)Cc1[c]c(P(=O)(OC)OC)ccc1 + [H] | 475 |
| methylperoxy | COOc1cccc(CC(=O)OC)c1 | COOc1[c]c(CC(=O)OC)ccc1 + [H] | 481 |

| substituent | molecule | product | bond dissociation enthalpy (kJ/mol) |
| --- | --- | --- | --- |
| methylsulfonyl | CC(=O)COC(=O)C(N)S(C)(=O)=O | [CH2]C(C)=O + CS(=O)(=O)C(N)C([O])=O | 356 |
| acetoxy | CC(=O)COC(=O)C(N)OC(C)=O | [CH2]C(C)=O + CC(=O)OC(N)C([O])=O | 346 |
| trifluoromethyl | CC(=O)COC(=O)C(N)C(F)(F)F | [CH2]C(C)=O + NC(C([O])=O)C(F)(F)F | 350 |
| phenyl | CC(=O)COC(=O)C(N)c1ccccc1 | [CH2]C(C)=O + NC(C([O])=O)c1ccccc1 | 348 |
| acetamido | CC(=O)COC(=O)C(N)NC(C)=O | [CH2]C(C)=O + CC(=O)NC(N)C([O])=O | 345 |
| chloro | CC(=O)COC(=O)C(N)Cl | [CH2]C(C)=O + NC(Cl)C([O])=O | 357 |
| nitro | CC(=O)COC(=O)C(N)[N+](=O)[O-] | [CH2]C(C)=O + NC(C([O])=O)[N+](=O)[O-] | 359 |
| carbamoyl | CC(=O)COC(=O)C(N)C(N)=O | [CH2]C(C)=O + NC(=O)C(N)C([O])=O | 357 |
| fluoro | CC(=O)COC(=O)C(N)F | [CH2]C(C)=O + NC(F)C([O])=O | 353 |
| methoxy | COC(N)C(=O)OCC(C)=O | COC(N)C([O])=O + [CH2]C(C)=O | 350 |
| bromo | CC(=O)COC(=O)C(N)Br | [CH2]C(C)=O + NC(Br)C([O])=O | 356 |
| carboxy | CC(=O)COC(=O)C(N)C(=O)O | [CH2]C(C)=O + NC(C([O])=O)C(=O)O | 353 |

**Deprotonation enthalpy**

| substituent | molecule | product | deprotonation enthalpy (kJ/mol) |
| --- | --- | --- | --- |
| isopropyl | CC(C)C(=O)CC(=O)CCl | CC(C)C(=O)[CH-]C(=O)CCl | 1393 |
| methoxy | COC(=O)CC(=O)CCl | COC(=O)[CH-]C(=O)CCl | 1410 |
| dimethylamino | CN(C)C(=O)CC(=O)CCl | CN(C)C(=O)[CH-]C(=O)CCl | 1427 |
| carboxymethyl | O=C(O)CC(=O)CC(=O)CCl | O=C(O)CC(=O)[CH-]C(=O)CCl | 1374 |
| H | O=CCC(=O)CCl | O=C[CH-]C(=O)CCl | 1382 |
| mercapto | O=C(S)CC(=O)CCl | O=C(S)[CH-]C(=O)CCl | 1373 |